Computed positions (Å) and forces (eV/Å, ±0.009), one bond to hydrogen stretched or pressed. Atoms in the order of the SMILES, hydrogens last

molecule	bond	relaxed length (Å)	length (Å)	force on H, away from its neighbour (eV/Å)	energy above the relaxed shape (eV)
O=S(=O)(O)O[C@H]1CCC[C@H]1Br	O4–H12	0.966	0.850	8.705	0.439
C=C(C)[C@H]1CC[C@@H](C(C)(C)C)C1	C9–H25	1.091	1.004	3.681	0.147
C[C@H]1C=C1C(=O)O	C3–H12	1.074	0.988	4.073	0.162
C=C(CF)CO/C=C/CC(=O)O	C8–H20	1.079	0.949	6.782	0.388
C=C(C)COC(=O)/C=C/[C@H]1CO1	C11–H24	1.082	1.299	-4.076	0.541
CC/C=C/C=C\C=C/c1ccco1	C1–H16	1.091	1.005	3.659	0.145

O=S(=O)(O)O[C@H]1CCC[C@H]1Br:

atom	x (Å)	y (Å)	z (Å)	Fx (eV/Å)	Fy (eV/Å)	Fz (eV/Å)
O1	-1.424	0.559	-2.778	0.056	0.046	0.015
S2	-0.419	1.451	-2.341	-0.096	-0.209	-0.115
O3	0.389	2.193	-3.228	-0.043	0.011	0.070
O4	-1.155	2.430	-1.348	-5.488	-5.716	-3.187
O5	0.589	0.709	-1.392	-0.017	0.061	-0.028
C6	0.073	-0.257	-0.461	-0.031	-0.004	0.007
C7	1.225	-1.100	0.068	-0.003	0.001	-0.003
C8	0.752	-1.584	1.457	0.022	-0.008	0.019
C9	-0.608	-0.900	1.699	-0.022	0.016	-0.022
C10	-0.606	0.310	0.780	0.012	-0.018	0.033
Br11	0.470	1.749	1.552	-0.005	-0.005	0.000
H12	-0.594	2.990	-1.040	5.607	5.829	3.224
H13	-0.666	-0.868	-0.984	0.005	0.003	-0.003
H14	2.103	-0.463	0.153	0.009	-0.003	-0.003
H15	1.463	-1.912	-0.614	-0.002	0.002	0.004
H16	1.466	-1.287	2.221	-0.002	0.002	-0.006
H17	0.658	-2.666	1.502	-0.003	-0.001	-0.001
H18	-0.785	-0.633	2.737	0.000	0.000	0.004
H19	-1.426	-1.551	1.379	0.005	0.000	-0.001
H20	-1.579	0.752	0.596	-0.003	-0.005	-0.005

C=C(C)[C@H]1CC[C@@H](C(C)(C)C)C1:

atom	x (Å)	y (Å)	z (Å)	Fx (eV/Å)	Fy (eV/Å)	Fz (eV/Å)
C1	1.350	-3.341	0.984	-0.012	-0.055	0.024
C2	1.804	-2.261	0.345	0.011	0.053	-0.017
C3	3.245	-1.845	0.439	-0.004	-0.020	-0.011
C4	0.931	-1.385	-0.509	0.019	0.015	0.010
C5	-0.547	-1.743	-0.599	-0.014	-0.025	0.013
C6	-1.164	-0.518	-1.275	-0.024	0.022	0.037
C7	-0.329	0.697	-0.787	0.011	-0.011	0.017
C8	-1.114	1.748	0.024	0.071	0.057	0.045
C9	-1.819	1.136	1.234	2.260	2.412	0.975
C10	-0.150	2.832	0.504	0.012	-0.008	-0.039
C11	-2.158	2.399	-0.883	-0.005	0.020	0.009
C12	0.871	0.077	-0.039	-0.011	-0.021	0.001
H13	0.318	-3.653	0.919	0.008	0.003	0.003
H14	2.014	-3.945	1.589	-0.012	0.010	-0.007
H15	3.830	-2.570	1.002	-0.004	0.006	0.002
H16	3.682	-1.745	-0.556	0.003	0.003	-0.002
H17	3.339	-0.874	0.926	0.003	0.007	0.004
H18	1.346	-1.392	-1.526	0.002	0.000	-0.004
H19	-0.737	-2.672	-1.135	0.004	0.013	0.003
H20	-0.948	-1.851	0.413	0.006	0.000	-0.014
H21	-1.079	-0.614	-2.358	-0.006	-0.004	-0.015
H22	-2.225	-0.417	-1.051	0.011	-0.002	-0.004
H23	0.057	1.225	-1.664	0.002	0.007	-0.011
H24	-1.113	0.687	1.933	0.036	0.061	0.010
H25	-2.480	0.431	0.962	-2.409	-2.586	-1.029
H26	-2.367	1.911	1.773	0.056	0.043	0.016
H27	0.594	2.430	1.191	0.001	-0.002	0.006
H28	0.377	3.282	-0.340	0.003	0.011	0.003
H29	-0.692	3.623	1.025	-0.007	0.004	-0.002
H30	-2.706	3.172	-0.342	0.004	-0.008	-0.004
H31	-2.881	1.672	-1.251	-0.015	-0.008	-0.009
H32	-1.680	2.866	-1.746	-0.002	-0.001	-0.006
H33	0.698	0.076	1.040	0.000	0.005	-0.003
H34	1.795	0.624	-0.220	0.003	-0.001	-0.005

C[C@H]1C=C1C(=O)O:

atom	x (Å)	y (Å)	z (Å)	Fx (eV/Å)	Fy (eV/Å)	Fz (eV/Å)
C1	-0.279	0.525	1.897	0.015	-0.010	0.003
C2	-0.280	0.953	0.450	-0.001	-0.026	-0.045
C3	0.984	0.927	-0.378	-3.615	-1.703	0.679
C4	0.106	0.008	-0.643	-0.035	0.063	0.075
C5	-0.282	-1.169	-1.411	0.008	-0.021	-0.025
O6	-1.309	-1.778	-1.262	0.002	0.005	0.008
O7	0.653	-1.506	-2.322	0.001	0.006	0.003
H8	0.511	-0.204	2.082	-0.015	0.005	-0.007
H9	-1.232	0.068	2.164	-0.005	0.003	0.005
H10	-0.119	1.378	2.556	0.004	-0.002	0.003
H11	-1.013	1.719	0.209	0.004	-0.008	-0.002
H12	1.869	1.332	-0.550	3.640	1.691	-0.696
H13	0.313	-2.286	-2.778	-0.002	-0.003	0.001

C=C(CF)CO/C=C/CC(=O)O:

atom	x (Å)	y (Å)	z (Å)	Fx (eV/Å)	Fy (eV/Å)	Fz (eV/Å)
C1	1.374	1.683	2.961	0.008	-0.001	-0.007
C2	0.414	1.793	2.044	0.019	-0.002	0.001
C3	-0.685	2.796	2.175	-0.020	0.010	0.011
F4	-0.685	3.636	1.063	0.005	0.010	-0.012
C5	0.380	0.927	0.825	0.027	-0.044	-0.023
O6	-0.863	0.234	0.817	-0.008	-0.005	-0.009
C7	-1.069	-0.585	-0.240	-0.094	-0.081	-0.042
C8	-0.249	-0.809	-1.269	-5.873	-2.870	0.500
C9	-0.626	-1.755	-2.362	-0.102	-0.039	0.040
C10	0.426	-2.805	-2.605	-0.029	-0.002	-0.019
O11	1.544	-2.807	-2.163	0.009	0.017	0.017
O12	-0.030	-3.771	-3.431	0.035	-0.022	-0.003
H13	1.411	2.345	3.815	-0.007	-0.002	0.000
H14	2.146	0.931	2.878	-0.008	0.005	0.003
H15	-1.659	2.309	2.203	0.008	-0.006	0.007
H16	-0.550	3.413	3.061	0.001	-0.005	-0.002
H17	1.207	0.212	0.836	-0.012	0.010	-0.004
H18	0.455	1.540	-0.078	-0.007	0.001	-0.009
H19	-2.031	-1.074	-0.159	-0.006	0.010	0.018
H20	0.601	-0.391	-1.332	6.068	2.998	-0.439
H21	-0.762	-1.236	-3.315	0.005	-0.003	-0.008
H22	-1.571	-2.257	-2.154	0.009	0.006	-0.020
H23	0.706	-4.384	-3.560	-0.027	0.016	0.000

C=C(C)COC(=O)/C=C/[C@H]1CO1:

atom	x (Å)	y (Å)	z (Å)	Fx (eV/Å)	Fy (eV/Å)	Fz (eV/Å)
C1	1.238	-4.037	-0.479	0.005	-0.039	0.018
C2	0.331	-3.067	-0.594	-0.013	0.020	-0.015
C3	-1.102	-3.230	-0.192	-0.013	0.032	0.033
C4	0.710	-1.750	-1.189	0.006	0.015	-0.014
O5	0.377	-0.720	-0.238	0.003	-0.002	0.016
C6	0.578	0.534	-0.678	-0.030	-0.003	0.041
O7	0.996	0.795	-1.779	0.023	0.014	-0.044
C8	0.219	1.519	0.364	0.021	-0.030	-0.021
C9	0.355	2.822	0.117	0.010	0.034	0.005
C10	0.006	3.873	1.091	-0.073	-0.051	-0.149
C11	-1.393	4.124	1.462	-2.405	-2.336	-1.403
O12	-0.507	3.441	2.347	-0.239	0.097	-0.070
H13	0.972	-5.011	-0.094	0.000	0.011	-0.003
H14	2.267	-3.879	-0.771	0.012	0.004	-0.006
H15	-1.361	-2.520	0.594	0.008	-0.021	-0.025
H16	-1.765	-3.030	-1.036	0.002	-0.003	-0.007
H17	-1.295	-4.237	0.170	0.000	-0.009	0.005
H18	1.774	-1.697	-1.414	-0.014	-0.003	0.000
H19	0.155	-1.555	-2.109	0.002	-0.004	0.005
H20	-0.139	1.157	1.315	-0.012	-0.008	0.018
H21	0.738	3.139	-0.846	0.004	0.002	-0.003
H22	0.695	4.709	1.155	-0.008	-0.008	-0.006
H23	-1.691	5.114	1.785	-0.164	-0.083	-0.033
H24	-2.314	3.379	0.929	2.874	2.370	1.656

CC/C=C/C=C\C=C/c1ccco1:

atom	x (Å)	y (Å)	z (Å)	Fx (eV/Å)	Fy (eV/Å)	Fz (eV/Å)
C1	2.258	-4.622	1.476	0.547	0.198	-3.379
C2	0.969	-4.236	0.754	0.030	0.047	-0.105
C3	0.419	-2.937	1.247	0.010	-0.050	0.019
C4	0.251	-1.839	0.495	0.007	0.013	-0.034
C5	-0.273	-0.598	1.027	-0.017	0.065	-0.038
C6	-0.474	0.559	0.352	0.021	-0.074	0.006
C7	-0.189	0.755	-1.051	-0.007	0.016	0.002
C8	-0.366	1.884	-1.774	-0.002	0.006	0.004
C9	-0.872	3.170	-1.370	0.005	0.005	0.022
C10	-1.040	4.313	-2.101	-0.004	0.013	-0.017
C11	-1.570	5.296	-1.213	0.003	-0.057	0.035
C12	-1.686	4.684	-0.009	0.004	0.030	-0.051
O13	-1.267	3.394	-0.081	0.003	-0.011	-0.013
H14	3.030	-3.873	1.312	0.030	0.019	-0.078
H15	2.631	-5.583	1.126	0.006	0.022	-0.067
H16	2.102	-4.692	2.466	-0.576	-0.253	3.605
H17	0.227	-5.023	0.905	-0.014	-0.019	0.006
H18	1.147	-4.170	-0.321	-0.024	0.004	0.011
H19	0.156	-2.889	2.301	-0.005	0.004	0.003
H20	0.519	-1.886	-0.555	-0.006	0.000	0.015
H21	-0.528	-0.613	2.080	-0.002	-0.002	0.023
H22	-0.876	1.398	0.897	-0.006	0.016	0.015
H23	0.214	-0.090	-1.594	0.004	-0.012	-0.005
H24	-0.096	1.853	-2.822	-0.001	0.003	0.000
H25	-0.810	4.427	-3.146	-0.002	-0.006	0.013
H26	-1.830	6.315	-1.437	-0.002	0.020	-0.007
H27	-2.032	5.010	0.954	-0.003	0.004	0.014